**Enthalpies of isomers, computed (isolated molecules, 298.15 K, ±0.2 kcal/mol)**

C8H11FO:

isomer                   ΔH relative to the lowest isomer listed (kcal/mol)
C=C[C@@H](O/C=C\F)C1CC1  0.0
C=C[C@@H](O/C=C/F)C1CC1  1.0

C10H14O:

isomer                   ΔH relative to the lowest isomer listed (kcal/mol)
C=C/C=C(/C=C)C(=O)C(C)C  0.0
C=C/C=C(\C=C)C(=O)C(C)C  0.6